**Computed reaction enthalpies from bond strengths (isolated molecules, 298.15 K, bond dissociation enthalpies in kcal/mol, ±0.5 kcal/mol)**

NC1COC(CO)C1 + water (O) -> OCC1CC(O)CO1 + ammonia (N): ΔH 3.1 kcal/mol
  broken: C-N in NC1COC(CO)C1 86.2, O-H in water (O) 118.6
  formed: C-O in OCC1CC(O)CO1 94.5, N-H in ammonia (N) 107.2

COC(=O)CC(F)CO + hydrogen fluoride (F) -> fluorine (FF) + COC(=O)CCCO: ΔH 112.6 kcal/mol
  broken: F-C in COC(=O)CC(F)CO 113.8, F-H in hydrogen fluoride (F) 136.3
  formed: F-F in fluorine (FF) 38.3, C-H in COC(=O)CCCO 99.2